Bonds broken and formed, computed (isolated molecules, 298.15 K, bond dissociation enthalpies in kJ/mol, from a machine-learned potential, ±2 kJ/mol):

CCCC(=O)C(=O)O + C (methane) -> CCC(=O)C(=O)O + CC (ethane): ΔH 10 kJ/mol
  broken: C-C in CCCC(=O)C(=O)O 344, C-H in C (methane) 438
  formed: C-C in CCC(=O)C(=O)O 349, C-H in CC (ethane) 423